Calculated proton affinities (gas phase, 298.15 K, ±0.02 eV)

C#CC(C)O:

{"ion_formed": "C#CC(C)[OH2+]", "atom": "O", "proton_affinity_ev": 8.028}

C#CN1C=CC=CC1:

{"ion_formed": "C#C[NH+]1C=CC=CC1", "atom": "N", "proton_affinity_ev": 8.697}

OC1CCCC1S:

{"ion_formed": "OC1CCCC1[SH2+]", "atom": "S", "proton_affinity_ev": 8.531}
{"ion_formed": "[OH2+]C1CCCC1S", "atom": "O", "proton_affinity_ev": 8.477}

CSC1CCCSCC1:

{"ion_formed": "CSC1CCC[SH+]CC1", "atom": "S", "proton_affinity_ev": 8.953}
{"ion_formed": "C[SH+]C1CCCSCC1", "atom": "S", "proton_affinity_ev": 8.949}

COC(=O)c1cccnc1C(N)=O:

{"ion_formed": "COC(=O)c1cccnc1C(N)=[OH+]", "atom": "O", "proton_affinity_ev": 9.828}
{"ion_formed": "COC(=O)c1ccc[nH+]c1C(N)=O", "atom": "N", "proton_affinity_ev": 9.727}

COc1ccc(CC(C)=O)[nH]1:

{"ion_formed": "COc1ccc(CC(C)=[OH+])[nH]1", "atom": "O", "proton_affinity_ev": 8.994}
{"ion_formed": "C[OH+]c1ccc(CC(C)=O)[nH]1", "atom": "O", "proton_affinity_ev": 8.177}

CC(=O)NCN=CCO:

{"ion_formed": "CC(=O)NC[NH+]=CCO", "atom": "N", "proton_affinity_ev": 9.860}
{"ion_formed": "CC(=[OH+])NCN=CCO", "atom": "O", "proton_affinity_ev": 9.605}

NCc1cccnn1:

{"ion_formed": "NCc1cccn[nH+]1", "atom": "N", "proton_affinity_ev": 10.000}
{"ion_formed": "NCc1ccc[nH+]n1", "atom": "N", "proton_affinity_ev": 9.735}
{"ion_formed": "[NH3+]Cc1cccnn1", "atom": "N", "proton_affinity_ev": 9.690}